Calculated electron affinities of radicals (gas phase, 298.15 K, ±2 kJ/mol):

radical                     anion                        electron affinity (kJ/mol)
CC(=O)[C]1CCC(c2cccs2)C1    CC(=O)[C-]1CCC(c2cccs2)C1    158.0
[CH2]C(=O)C1CCC(c2cccs2)C1  [CH2-]C(=O)C1CCC(c2cccs2)C1  204.6
O=C([CH]F)OCCO              O=C([CH-]F)OCCO              206.2
[O]CCOC(=O)CF               O=C(CF)OCC[O-]               239.5
[S]c1nccc(Cc2ccccc2)n1      [S-]c1nccc(Cc2ccccc2)n1      273.7